Conformers of N#C/C=C(\O)CCCl (calculated, isolated molecules, atoms numbered as in the SMILES, hydrogens last, ±0.1 kcal/mol)

conformer: shape, energy above the lowest (kcal/mol)
1: C3-C4-O5-H10 1°; C3-C4-C6-C7 -121°; C4-C6-C7-Cl8 65°, 0.00
2: C3-C4-O5-H10 0°; C3-C4-C6-C7 118°; C4-C6-C7-Cl8 180°, 0.46
3: C3-C4-O5-H10 -1°; C3-C4-C6-C7 -1°; C4-C6-C7-Cl8 71°, 1.11
4: C3-C4-O5-H10 -2°; C3-C4-C6-C7 77°; C4-C6-C7-Cl8 61°, 2.45
5: C3-C4-O5-H10 172°; C3-C4-C6-C7 106°; C4-C6-C7-Cl8 177°, 5.36